# Reaction enthalpies from bond strengths (computed, gas phase, 298.15 K, bond dissociation enthalpies in kJ/mol, machine-learned potential, ±3 kJ/mol)

CN(C)CNC(=O)c1cccc(Cl)c1 + chloromethane, CCl → CNC(=O)c1cccc(Cl)c1 + CN(C)CCl
Broken: N-C in CN(C)CNC(=O)c1cccc(Cl)c1 373.8, C-Cl in chloromethane, CCl 349.7
Formed: N-C in CNC(=O)c1cccc(Cl)c1 391.6, C-Cl in CN(C)CCl 342.6
ΔH = 723.5 - 734.2 = -10.7 kJ/mol